# Conformers of C=CCNS(=O)(=O)c1cccc(OC)c1 (calculated, isolated molecules, atoms numbered as in the SMILES, hydrogens last, ±0.1 kcal/mol)

conformer: shape | energy above the lowest (kcal/mol)
- 1: C1-C2-C3-N4 -121°; C2-C3-N4-S5 -169°; C3-N4-S5-O6 52°; N4-S5-C8-C9 -84°; C11-C12-O13-C14 -179° | 0.00
- 2: C1-C2-C3-N4 -10°; C2-C3-N4-S5 163°; C3-N4-S5-O6 -53°; N4-S5-C8-C9 84°; C11-C12-O13-C14 179° | 0.49
- 3: C1-C2-C3-N4 -121°; C2-C3-N4-S5 -167°; C3-N4-S5-O6 51°; N4-S5-C8-C9 -85°; C11-C12-O13-C14 -1° | 0.59
- 4: C1-C2-C3-N4 9°; C2-C3-N4-S5 -166°; C3-N4-S5-O6 -177°; N4-S5-C8-C9 -85°; C11-C12-O13-C14 -1° | 1.03